Bonds broken and formed (calculated, gas phase, 298.15 K, bond dissociation enthalpies in kcal/mol, ±0.5 kcal/mol)

COC(=O)CC(N)=O + chlorine (ClCl) -> NC(=O)CCl + COC(=O)Cl
Broken: C-C in COC(=O)CC(N)=O 91.0, Cl-Cl in chlorine (ClCl) 57.8
Formed: C-Cl in NC(=O)CCl 80.2, C-Cl in COC(=O)Cl 86.0
ΔH = 148.8 - 166.2 = -17.4 kcal/mol